## Conformers, computed (gas phase, atoms numbered as in the SMILES, hydrogens last, ±0.4 kJ/mol)

### C=C[C@H]1CC[C@H]2C[C@H](NN)CS[C@@H]21

conformer	shape	ΔE (kJ/mol)
1	C1-C2-C3-C4 11°; C7-C8-N9-N10 176°; C8-N9-N10-H27 94°; C5 on C6 equatorial; N9 on C8 axial; C3 on C13 equatorial	0.00
2	C1-C2-C3-C4 123°; C7-C8-N9-N10 172°; C8-N9-N10-H27 -29°; C5 on C6 equatorial; N9 on C8 axial; C3 on C13 equatorial	4.79
3	C1-C2-C3-C4 -123°; C7-C8-N9-N10 54°; C8-N9-N10-H27 -35°; C5 on C6 equatorial; N9 on C8 axial; C3 on C13 equatorial	5.03
4	C1-C2-C3-C4 -123°; C7-C8-N9-N10 171°; C8-N9-N10-H27 -28°; C5 on C6 equatorial; N9 on C8 axial; C3 on C13 equatorial	7.69
5	C1-C2-C3-C4 -122°; C7-C8-N9-N10 74°; C8-N9-N10-H27 87°; C5 on C6 equatorial; N9 on C8 axial; C3 on C13 equatorial	10.21

### C=C[C@H]1CC[C@H]2C[C@@H](NN)CS[C@@H]21

conformer	shape	ΔE (kJ/mol)
1	C1-C2-C3-C4 123°; C7-C8-N9-N10 -70°; C8-N9-N10-H27 88°; C5 on C6 equatorial; N9 on C8 equatorial; C3 on C13 equatorial	0.00
2	C1-C2-C3-C4 -122°; C7-C8-N9-N10 -163°; C8-N9-N10-H27 -89°; C5 on C6 equatorial; N9 on C8 equatorial; C3 on C13 equatorial	0.50
3	C1-C2-C3-C4 122°; C7-C8-N9-N10 -176°; C8-N9-N10-H27 -93°; C5 on C6 equatorial; N9 on C8 equatorial; C3 on C13 equatorial	1.16
4	C1-C2-C3-C4 122°; C7-C8-N9-N10 -174°; C8-N9-N10-H27 85°; C5 on C6 equatorial; N9 on C8 equatorial; C3 on C13 equatorial	1.85
5	C1-C2-C3-C4 123°; C7-C8-N9-N10 -70°; C8-N9-N10-H27 -88°; C5 on C6 equatorial; N9 on C8 equatorial; C3 on C13 equatorial	2.08

### C=C[C@H]1CC[C@H]2CC[C@H](CCO)OCO[C@H]21

conformer	shape	ΔE (kJ/mol)
1	C1-C2-C3-C4 123°; C8-C9-C10-C11 -62°; C9-C10-C11-O12 -69°; C10-C11-O12-H35 40°; hydrogen bond O12-H···O13 1.96 Å	0.00
2	C1-C2-C3-C4 4°; C8-C9-C10-C11 -176°; C9-C10-C11-O12 77°; C10-C11-O12-H35 -45°; hydrogen bond O12-H···O13 2.00 Å	1.40
3	C1-C2-C3-C4 11°; C8-C9-C10-C11 -174°; C9-C10-C11-O12 77°; C10-C11-O12-H35 -43°; hydrogen bond O12-H···O13 2.01 Å	1.53
4	C1-C2-C3-C4 12°; C8-C9-C10-C11 176°; C9-C10-C11-O12 178°; C10-C11-O12-H35 61°	9.83
5	C1-C2-C3-C4 121°; C8-C9-C10-C11 177°; C9-C10-C11-O12 -178°; C10-C11-O12-H35 -174°	10.23

### C=C[C@H]1CC[C@H]2CC[C@H](CCO)OCO[C@@H]21

conformer	shape	ΔE (kJ/mol)
1	C1-C2-C3-C4 129°; C8-C9-C10-C11 -176°; C9-C10-C11-O12 -50°; C10-C11-O12-H35 73°	0.00
2	C1-C2-C3-C4 8°; C8-C9-C10-C11 169°; C9-C10-C11-O12 66°; C10-C11-O12-H35 -55°; hydrogen bond O12-H···O13 2.10 Å	0.29
3	C1-C2-C3-C4 131°; C8-C9-C10-C11 -62°; C9-C10-C11-O12 -70°; C10-C11-O12-H35 43°; hydrogen bond O12-H···O13 1.97 Å	5.01
4	C1-C2-C3-C4 -113°; C8-C9-C10-C11 -176°; C9-C10-C11-O12 -51°; C10-C11-O12-H35 73°	6.16
5	C1-C2-C3-C4 8°; C8-C9-C10-C11 177°; C9-C10-C11-O12 -174°; C10-C11-O12-H35 -177°	6.70

### C=C[C@H]1CC[C@H]2CC[C@@H](CCO)OCO[C@H]21

conformer	shape	ΔE (kJ/mol)
1	C1-C2-C3-C4 123°; C8-C9-C10-C11 73°; C9-C10-C11-O12 74°; C10-C11-O12-H35 -51°; hydrogen bond O12-H···O13 1.99 Å	0.00
2	C1-C2-C3-C4 7°; C8-C9-C10-C11 -176°; C9-C10-C11-O12 60°; C10-C11-O12-H35 179°	2.48
3	C1-C2-C3-C4 121°; C8-C9-C10-C11 175°; C9-C10-C11-O12 49°; C10-C11-O12-H35 -74°	3.51
4	C1-C2-C3-C4 122°; C8-C9-C10-C11 -59°; C9-C10-C11-O12 -56°; C10-C11-O12-H35 -65°	4.69
5	C1-C2-C3-C4 9°; C8-C9-C10-C11 70°; C9-C10-C11-O12 72°; C10-C11-O12-H35 -49°; hydrogen bond O12-H···O13 1.99 Å	11.34

### C=C[C@H]1CC[C@@H]2CC[C@H](CCO)OCO[C@H]21

conformer	shape	ΔE (kJ/mol)
1	C1-C2-C3-C4 0°; C8-C9-C10-C11 -68°; C9-C10-C11-O12 -70°; C10-C11-O12-H35 47°; hydrogen bond O12-H···O13 1.98 Å	0.00
2	C1-C2-C3-C4 122°; C8-C9-C10-C11 178°; C9-C10-C11-O12 -60°; C10-C11-O12-H35 -177°	5.17
3	C1-C2-C3-C4 118°; C8-C9-C10-C11 176°; C9-C10-C11-O12 -61°; C10-C11-O12-H35 -67°	6.25
4	C1-C2-C3-C4 -124°; C8-C9-C10-C11 -177°; C9-C10-C11-O12 76°; C10-C11-O12-H35 -48°; hydrogen bond O12-H···O13 1.99 Å	6.49
5	C1-C2-C3-C4 3°; C8-C9-C10-C11 174°; C9-C10-C11-O12 178°; C10-C11-O12-H35 60°	6.79